**Conformers, computed (isolated molecules, atoms numbered as in the SMILES, hydrogens last, ±0.4 kJ/mol)**

COC(=O)[C@@H]1O[C@@]2(/C=N/OC(N)=O)NCSC[C@H]2[C@H]1S(N)(=O)=O

| conformer | shape | energy above the lowest (kJ/mol) |
| --- | --- | --- |
| 1 | C1-O2-C3-O4 -3°; O2-C3-C5-O6 -13°; O6-C7-C8-N9 -118°; C8-N9-O10-C11 -150°; N9-O10-C11-N12 -165°; hydrogen bond N14-H···O23 2.06 Å | 0.0 |
| 2 | C1-O2-C3-O4 1°; O2-C3-C5-O6 -145°; O6-C7-C8-N9 -101°; C8-N9-O10-C11 -151°; N9-O10-C11-N12 12°; hydrogen bond N12-H···O4 2.22 Å | 3.8 |
| 3 | C1-O2-C3-O4 1°; O2-C3-C5-O6 66°; O6-C7-C8-N9 -134°; C8-N9-O10-C11 -179°; N9-O10-C11-N12 2° | 14.4 |
| 4 | C1-O2-C3-O4 2°; O2-C3-C5-O6 52°; O6-C7-C8-N9 115°; C8-N9-O10-C11 179°; N9-O10-C11-N12 -2°; O6 on C7 equatorial; C8 on C7 axial; C19 on C18 axial | 17.1 |
| 5 | C1-O2-C3-O4 -1°; O2-C3-C5-O6 -100°; O6-C7-C8-N9 121°; C8-N9-O10-C11 178°; N9-O10-C11-N12 1° | 18.7 |

COC(=O)[C@@H]1O[C@@]2(/C=N\OC(N)=O)NCSC[C@@H]2[C@@H]1S(N)(=O)=O

| conformer | shape | energy above the lowest (kJ/mol) |
| --- | --- | --- |
| 1 | C1-O2-C3-O4 -5°; O2-C3-C5-O6 8°; O6-C7-C8-N9 54°; C8-N9-O10-C11 -168°; N9-O10-C11-N12 5°; O6 on C7 equatorial; C8 on C7 axial; C19 on C18 equatorial; hydrogen bond N21-H···O4 2.03 Å | 0.0 |
| 2 | C1-O2-C3-O4 -8°; O2-C3-C5-O6 9°; O6-C7-C8-N9 58°; C8-N9-O10-C11 -152°; N9-O10-C11-N12 -175°; O6 on C7 equatorial; C8 on C7 axial; C19 on C18 equatorial; hydrogen bond N21-H···O4 2.02 Å | 0.1 |

COC(=O)[C@@H]1O[C@]2(/C=N/OC(N)=O)NCSC[C@@H]2[C@H]1S(N)(=O)=O

| conformer | shape | energy above the lowest (kJ/mol) |
| --- | --- | --- |
| 1 | C1-O2-C3-O4 1°; O2-C3-C5-O6 -118°; O6-C7-C8-N9 95°; C8-N9-O10-C11 174°; N9-O10-C11-N12 -3°; hydrogen bond N12-H···O23 2.20 Å | 0.0 |
| 2 | C1-O2-C3-O4 2°; O2-C3-C5-O6 -111°; O6-C7-C8-N9 98°; C8-N9-O10-C11 173°; N9-O10-C11-N12 -3°; hydrogen bond N12-H···O22 2.20 Å | 3.1 |
| 3 | C1-O2-C3-O4 0°; O2-C3-C5-O6 2°; O6-C7-C8-N9 -96°; C8-N9-O10-C11 162°; N9-O10-C11-N12 174°; hydrogen bond N21-H···O4 2.17 Å | 16.6 |
| 4 | C1-O2-C3-O4 -1°; O2-C3-C5-O6 63°; O6-C7-C8-N9 99°; C8-N9-O10-C11 173°; N9-O10-C11-N12 -7° | 17.5 |
| 5 | C1-O2-C3-O4 3°; O2-C3-C5-O6 -115°; O6-C7-C8-N9 8°; C8-N9-O10-C11 178°; N9-O10-C11-N12 2° | 20.8 |

C=C(/C=C\S(C)(=O)=O)NC(C)=O

| conformer | shape | energy above the lowest (kJ/mol) |
| --- | --- | --- |
| 1 | C1-C2-C3-C4 163°; C3-C4-S5-C6 -65°; C1-C2-N9-C10 -8°; C2-N9-C10-C11 175°; hydrogen bond N9-H···O8 1.85 Å | 0.0 |
| 2 | C1-C2-C3-C4 49°; C3-C4-S5-C6 147°; C1-C2-N9-C10 -163°; C2-N9-C10-C11 175° | 26.8 |